# Reaction thermochemistry, calculated (gas phase, 298.15 K, ±0.6 kcal/mol)

reaction,type,reaction enthalpy (kcal/mol),ΔG (kcal/mol)
CC(C)(C)C(CCl)CC(F)(F)F + Cl (hydrogen chloride) ⇌ CC(CC(F)(F)F)C(C)(C)C + ClCl (chlorine),reverse of the chlorination of a saturated carbon,27.3,26.3
CC(N)=O (acetamide) + CCCC(F)(F)F ⇌ CC(CC(F)(F)F)C(N)=O + C (methane),reverse of the exchange of groups with methane,-3.1,0.7
CCCC(C)CC(F)(F)F ⇌ CC(CC(F)(F)F)C1CC1 + [H][H] (hydrogen),reverse of the opening of the three-membered ring with hydrogen,34.9,27.4
NC(=O)CC(CCl)C(N)=O + Cl (hydrogen chloride) ⇌ CC(CC(N)=O)C(N)=O + ClCl (chlorine),reverse of the chlorination of a saturated carbon,28.8,28.1